## Tautomers (computed, gas phase, 298.15 K, from a machine-learned potential, ±2 kJ/mol)

tautomer A	tautomer B	ΔH (A to B) (kJ/mol)	ΔG (A to B) (kJ/mol)	B at equilibrium (%)
C#CCN=C(O)OCSC	C#CCNC(=O)OCSC	-79	-80	>99
C#CCN=C(O)OCc1ccccc1	C#CCNC(=O)OCc1ccccc1	-79	-79	>99